Computed positions (Å), a molecule relaxed and distorted. Atoms in the order of the SMILES, hydrogens last

**C=CCC[C@H](C=C)P(C)C**

Relaxed:
Positions:
C1 0.072 3.926 -1.861
C2 -0.235 3.204 -0.785
C3 0.448 1.933 -0.393
C4 -0.515 0.745 -0.390
C5 0.141 -0.550 0.099
C6 1.265 -0.963 -0.798
C7 2.508 -1.228 -0.395
P8 -1.109 -1.931 0.155
C9 -0.141 -3.158 1.118
C10 -2.184 -1.316 1.515
H11 -0.463 4.832 -2.106
H12 0.875 3.627 -2.523
H13 -1.049 3.533 -0.146
H14 0.873 2.037 0.610
H15 1.281 1.738 -1.070
H16 -1.370 0.985 0.246
H17 -0.908 0.594 -1.399
H18 0.528 -0.402 1.114
H19 1.016 -1.061 -1.851
H20 2.790 -1.140 0.646
H21 3.272 -1.537 -1.094
H22 0.691 -3.522 0.520
H23 0.248 -2.728 2.044
H24 -0.782 -4.004 1.365
H25 -1.599 -0.952 2.361
H26 -2.814 -2.139 1.855
H27 -2.840 -0.523 1.161

4462 meV higher:
Positions:
C1 0.120 4.020 -1.947
C2 -0.155 3.251 -0.879
C3 0.491 1.801 -0.512
C4 -0.489 0.647 -0.398
C5 0.163 -0.463 0.058
C6 1.287 -0.815 -0.863
C7 2.564 -1.212 -0.319
P8 -1.012 -1.989 0.131
C9 -0.142 -3.196 1.094
C10 -2.167 -1.394 1.393
H11 -0.422 4.842 -2.047
H12 0.990 3.609 -2.483
H13 -0.931 3.560 -0.147
H14 0.796 1.918 0.571
H15 1.236 1.616 -1.180
H16 -1.346 0.949 0.299
H17 -0.893 0.556 -1.412
H18 0.592 -0.429 1.148
H19 1.108 -1.130 -1.925
H20 2.869 -0.994 0.611
H21 3.442 -1.642 -1.189
H22 0.774 -3.496 0.554
H23 0.216 -2.630 2.066
H24 -0.756 -3.805 1.357
H25 -1.669 -0.915 2.374
H26 -2.812 -2.309 1.900
H27 -2.954 -0.572 1.248